Geometry, calculated (gas phase, Å, at the energy minimum)

47
C18H23N3O2S
H 3.0367 -0.9038 -1.3161
H -3.3706 3.6295 0.5396
H 0.8358 -0.6820 -2.5171
H 3.5189 1.0953 0.0713
C -1.9867 -1.1620 1.3972
H 0.5360 1.6473 0.4860
N -0.4450 -2.7355 1.1129
H 0.4246 -3.2319 1.2150
C 1.1801 1.1988 -1.5166
C -1.3007 1.8481 -1.4855
H -0.2379 -1.3956 2.7581
H -4.6743 1.5285 0.4305
N -3.5255 -1.8895 -0.4987
C 2.5708 0.9689 0.5990
C -3.0021 2.7952 -0.0409
C -3.9626 -0.7628 -0.9127
C -2.3417 -1.9520 0.2634
C -0.8189 -1.6812 1.8989
S 3.2902 -1.5312 1.5603
H 2.0756 1.3881 -2.1203
H 1.2366 -0.6251 1.1249
C 2.1977 -0.5059 0.6208
H -4.9314 -0.7757 -1.4082
H 1.8804 -2.1237 -0.7815
H 2.9924 -1.5568 3.7504
C -3.2512 0.5416 -0.8443
H -2.5440 -0.3377 1.8066
C 2.0863 -1.0538 -0.7985
H 2.6955 1.3479 1.6134
C 0.0220 1.9491 -2.2015
H -1.2848 -3.7162 -0.5972
O 2.6607 -2.8176 1.6830
N 3.2491 -0.8596 3.0659
O 4.6159 -1.4097 1.0398
H 0.2957 3.0022 -2.2938
H -0.0870 1.5579 -3.2159
C -2.0585 0.6795 -1.5506
C 1.4498 1.7322 -0.1096
H -1.2198 3.8224 -0.6513
H 1.6993 2.7943 -0.1600
C -1.7889 2.9035 -0.7147
H 0.0303 -0.5422 -0.9599
H -1.7178 -0.1513 -2.1542
C -3.7387 1.6179 -0.1056
C 0.9537 -0.3122 -1.4958
H 4.1257 -0.4110 3.2911
C -1.3716 -2.9225 0.1225
SMILES: NS(=O)(=O)[C@H]1CC[C@H](Cc2cccc(/C=N\c3cc[nH]c3)c2)CC1

16
C5H6FN3O
C -0.5521 0.4475 2.3048
C 1.2023 -0.1208 -1.5228
H -0.2142 -1.7231 -1.3831
F -0.3775 0.3173 3.5939
C -0.3637 0.7372 0.2652
H 0.8215 1.9163 -1.0553
N -1.7629 0.3157 1.7572
H -2.6473 0.1362 2.1952
N -1.6544 0.5055 0.4121
H 1.4739 -2.2252 -1.7029
O 2.1774 0.1497 -2.1831
H -0.5370 1.0630 -1.8009
C 0.8364 -1.5345 -1.1611
H 0.9704 -1.6767 -0.0880
C 0.2597 0.9850 -1.0592
N 0.3675 0.7069 1.4280
SMILES: CC(=O)Cc1n[nH]c(F)n1

17
C6H4N4OS2
H 0.5589 -3.5676 2.9884
C 0.5554 -2.7589 2.2772
O -1.8327 0.7427 0.8844
C 1.1873 -1.2992 0.6054
N -0.6054 3.2392 -3.2564
S -0.7907 -1.7183 2.1784
S -1.8222 3.8426 -2.3176
N -0.2454 0.8911 -0.7560
C -0.0575 -0.8103 0.9227
H 0.5252 0.4166 -1.1939
C -0.7244 1.9623 -1.4729
C 1.5410 -2.4247 1.3871
N -1.7004 2.7639 -1.1150
H 1.8405 -0.8673 -0.1386
C -0.8126 0.3357 0.3803
H 2.4751 -2.9562 1.2987
N -0.0921 2.2086 -2.6721
SMILES: O=C(Nc1nnsn1)c1cccs1

36
C11H23NSi
H 2.4031 2.5425 0.8921
H -1.8174 -2.3856 -0.6308
Si -0.2414 -1.7276 1.1516
H 0.4260 1.2280 1.5785
C 1.1373 2.3369 -0.8463
C 0.6133 1.2616 -1.7953
C 0.7108 -0.4142 0.1801
N -1.3953 0.6288 -0.6782
H -0.4394 2.8366 -2.8879
H 0.2911 2.8523 -0.3781
H -1.0765 -0.2386 2.9611
C -1.0600 -2.9061 -0.0438
C 2.0233 1.7502 0.2445
H 1.5854 -0.9399 -0.2278
H -1.5475 -3.7230 0.4909
C -1.5217 -0.9705 2.2847
C -0.0629 0.1141 -1.0266
H 1.4678 -2.0076 2.9399
H -1.2986 1.2168 0.1403
H -0.2185 -0.7129 -1.7285
H -0.3356 -3.3461 -0.7315
H -2.5428 0.9360 -2.4161
H 1.7803 -3.1126 1.6012
H 0.4981 -3.4647 2.7582
C 1.2487 0.7213 1.0620
H -2.3074 -0.4798 1.7115
H 1.8850 0.3046 1.8459
C -1.8090 1.4727 -1.8155
H -0.5814 1.2357 -3.6025
H -1.9822 -1.7449 2.9012
H 1.6732 3.0937 -1.4225
C -0.5405 1.7760 -2.6571
C 0.9926 -2.6625 2.2075
H 1.4407 0.8852 -2.4019
H 2.8917 1.2656 -0.2126
H -2.2901 2.3779 -1.4482
SMILES: C[Si](C)(C)[C@@H]1CCC[C@@H]2CCN[C@@H]21